## Conformers, computed (gas phase, atoms numbered as in the SMILES, hydrogens last, from a machine-learned potential, ±0.4 kJ/mol)

### O=C(Nc1cnns1)c1ccccc1

conformer	shape	relative energy (kJ/mol)
1	O1-C2-N3-C4 0°; C2-N3-C4-C5 178°; O1-C2-C9-C10 -22°	0.0
2	O1-C2-N3-C4 0°; C2-N3-C4-C5 7°; O1-C2-C9-C10 26°	11.0
3	O1-C2-N3-C4 -154°; C2-N3-C4-C5 23°; O1-C2-C9-C10 36°	28.1

### O=C(Nc1cnns1)c1nccc2nncnc12

conformer	shape	relative energy (kJ/mol)
1	O1-C2-N3-C4 0°; C2-N3-C4-C5 180°; O1-C2-C9-N10 179°	0.0
2	O1-C2-N3-C4 0°; C2-N3-C4-C5 180°; O1-C2-C9-N10 0°; hydrogen bond N3-H···N17 1.91 Å	0.6
3	O1-C2-N3-C4 0°; C2-N3-C4-C5 -1°; O1-C2-C9-N10 -179°	9.8
4	O1-C2-N3-C4 0°; C2-N3-C4-C5 -1°; O1-C2-C9-N10 0°; hydrogen bond N3-H···N17 1.88 Å	10.6